Calculated conformers (gas phase, atoms numbered as in the SMILES, hydrogens last, ±0.1 kcal/mol)

C=CC[C@H]1C=C(C2CCC2)C1

conformer: shape | relative energy (kcal/mol)
1: C1-C2-C3-C4 -114°; C2-C3-C4-C5 72°; C5-C6-C7-C8 133° | 0.00
2: C1-C2-C3-C4 -118°; C2-C3-C4-C5 -170°; C5-C6-C7-C8 -128° | 0.13
3: C1-C2-C3-C4 0°; C2-C3-C4-C5 -171°; C5-C6-C7-C8 129° | 0.22
4: C1-C2-C3-C4 116°; C2-C3-C4-C5 -172°; C5-C6-C7-C8 -105° | 0.55
5: C1-C2-C3-C4 -118°; C2-C3-C4-C5 -171°; C5-C6-C7-C8 132° | 0.83

C=CCO[C@H](C=C)[C@H]1CO1

1: C1-C2-C3-O4 4°; C2-C3-O4-C5 82°; C3-O4-C5-C6 -156°; O4-C5-C6-C7 1°; O4-C5-C8-C9 -152° | 0.00
2: C1-C2-C3-O4 -120°; C2-C3-O4-C5 69°; C3-O4-C5-C6 -171°; O4-C5-C6-C7 130°; O4-C5-C8-C9 -155° | 0.20
3: C1-C2-C3-O4 -125°; C2-C3-O4-C5 -179°; C3-O4-C5-C6 -166°; O4-C5-C6-C7 -1°; O4-C5-C8-C9 -155° | 0.57
4: C1-C2-C3-O4 0°; C2-C3-O4-C5 173°; C3-O4-C5-C6 -168°; O4-C5-C6-C7 -140°; O4-C5-C8-C9 -152° | 0.91
5: C1-C2-C3-O4 126°; C2-C3-O4-C5 176°; C3-O4-C5-C6 -70°; O4-C5-C6-C7 122°; O4-C5-C8-C9 -14° | 1.30

C=CCO[C@H](C=C)[C@@H]1CO1

1: C1-C2-C3-O4 4°; C2-C3-O4-C5 81°; C3-O4-C5-C6 -148°; O4-C5-C6-C7 0°; O4-C5-C8-C9 25° | 0.00
2: C1-C2-C3-O4 122°; C2-C3-O4-C5 -76°; C3-O4-C5-C6 -85°; O4-C5-C6-C7 -5°; O4-C5-C8-C9 -98° | 0.23
3: C1-C2-C3-O4 -3°; C2-C3-O4-C5 178°; C3-O4-C5-C6 -71°; O4-C5-C6-C7 122°; O4-C5-C8-C9 158° | 0.40
4: C1-C2-C3-O4 -2°; C2-C3-O4-C5 172°; C3-O4-C5-C6 -81°; O4-C5-C6-C7 -9°; O4-C5-C8-C9 -96° | 0.45
5: C1-C2-C3-O4 126°; C2-C3-O4-C5 180°; C3-O4-C5-C6 -146°; O4-C5-C6-C7 2°; O4-C5-C8-C9 24° | 0.62